Conformers (computed, gas phase, atoms numbered as in the SMILES, hydrogens last, machine-learned potential, ±0.1 kcal/mol):

CP(C)C(F)(F)c1ccccc1

{"conformer": "1", "shape": "C1-P2-C4-F5 70°; P2-C4-C7-C8 105°", "relative_energy_kcal_per_mol": 0.00}
{"conformer": "2", "shape": "C1-P2-C4-F5 -174°; P2-C4-C7-C8 89°", "relative_energy_kcal_per_mol": 0.55}

COC(=O)c1cncc2c1N[C@@H](S(N)(=O)=O)O2

{"conformer": "1", "shape": "C1-O2-C3-O4 0°; O2-C3-C5-C6 -4°; N11-C12-S13-N14 64°; C12-S13-N14-H25 -118°; hydrogen bond N11-H···O4 2.28 Å", "relative_energy_kcal_per_mol": 0.00}
{"conformer": "2", "shape": "C1-O2-C3-O4 0°; O2-C3-C5-C6 -2°; N11-C12-S13-N14 -179°; C12-S13-N14-H25 -109°; hydrogen bond N11-H···O4 2.27 Å", "relative_energy_kcal_per_mol": 0.58}
{"conformer": "3", "shape": "C1-O2-C3-O4 -1°; O2-C3-C5-C6 175°; N11-C12-S13-N14 66°; C12-S13-N14-H25 107°", "relative_energy_kcal_per_mol": 1.41}

C[C@@H](O)[C@@H]1CS[C@H]2O[C@@H]([C@@](CCl)(C(=O)O)c3cncc(Cl)c3)[C@@H]12

{"conformer": "1", "shape": "C1-C2-O3-H28 -49°; C1-C2-C4-C5 66°; O8-C9-C10-C11 169°; C9-C10-C11-Cl12 59°; C9-C10-C13-O14 -165°", "relative_energy_kcal_per_mol": 0.00}
{"conformer": "2", "shape": "C1-C2-O3-H28 82°; C1-C2-C4-C5 -58°; O8-C9-C10-C11 -169°; C9-C10-C11-Cl12 -52°; C9-C10-C13-O14 137°", "relative_energy_kcal_per_mol": 0.86}
{"conformer": "3", "shape": "C1-C2-O3-H28 -52°; C1-C2-C4-C5 -170°; O8-C9-C10-C11 -170°; C9-C10-C11-Cl12 -51°; C9-C10-C13-O14 -151°; hydrogen bond O15-H···O8 1.71 Å", "relative_energy_kcal_per_mol": 1.29}
{"conformer": "4", "shape": "C1-C2-O3-H28 -49°; C1-C2-C4-C5 64°; O8-C9-C10-C11 -168°; C9-C10-C11-Cl12 -51°; C9-C10-C13-O14 -152°; hydrogen bond O15-H···O8 1.70 Å", "relative_energy_kcal_per_mol": 1.93}
{"conformer": "5", "shape": "C1-C2-O3-H28 -49°; C1-C2-C4-C5 -169°; O8-C9-C10-C11 41°; C9-C10-C11-Cl12 -167°; C9-C10-C13-O14 18°", "relative_energy_kcal_per_mol": 2.16}

C[C@@H](O)[C@@H]1CS[C@H]2O[C@H]([C@@](CCl)(C(=O)O)c3cncc(Cl)c3)[C@@H]12

{"conformer": "1", "shape": "C1-C2-O3-H28 76°; C1-C2-C4-C5 -53°; O8-C9-C10-C11 60°; C9-C10-C11-Cl12 64°; C9-C10-C13-O14 14°", "relative_energy_kcal_per_mol": 0.00}
{"conformer": "2", "shape": "C1-C2-O3-H28 -57°; C1-C2-C4-C5 -175°; O8-C9-C10-C11 60°; C9-C10-C11-Cl12 65°; C9-C10-C13-O14 15°", "relative_energy_kcal_per_mol": 0.45}
{"conformer": "3", "shape": "C1-C2-O3-H28 52°; C1-C2-C4-C5 -179°; O8-C9-C10-C11 60°; C9-C10-C11-Cl12 65°; C9-C10-C13-O14 15°", "relative_energy_kcal_per_mol": 0.83}
{"conformer": "4", "shape": "C1-C2-O3-H28 75°; C1-C2-C4-C5 -52°; O8-C9-C10-C11 62°; C9-C10-C11-Cl12 -171°; C9-C10-C13-O14 12°", "relative_energy_kcal_per_mol": 3.16}
{"conformer": "5", "shape": "C1-C2-O3-H28 -57°; C1-C2-C4-C5 -175°; O8-C9-C10-C11 65°; C9-C10-C11-Cl12 -168°; C9-C10-C13-O14 3°", "relative_energy_kcal_per_mol": 3.62}

C[C@@H](O)[C@@H]1CS[C@H]2O[C@H]([C@](CCl)(C(=O)O)c3cncc(Cl)c3)[C@H]12

{"conformer": "1", "shape": "C1-C2-O3-H28 -135°; C1-C2-C4-C5 -74°; O8-C9-C10-C11 80°; C9-C10-C11-Cl12 -178°; C9-C10-C13-O14 -94°; hydrogen bond O3-H···O14 1.91 Å", "relative_energy_kcal_per_mol": 0.00}
{"conformer": "2", "shape": "C1-C2-O3-H28 -133°; C1-C2-C4-C5 -75°; O8-C9-C10-C11 72°; C9-C10-C11-Cl12 68°; C9-C10-C13-O14 -90°; hydrogen bond O3-H···O14 1.91 Å", "relative_energy_kcal_per_mol": 0.46}
{"conformer": "3", "shape": "C1-C2-O3-H28 -76°; C1-C2-C4-C5 -73°; O8-C9-C10-C11 -177°; C9-C10-C11-Cl12 -168°; C9-C10-C13-O14 51°", "relative_energy_kcal_per_mol": 1.28}
{"conformer": "4", "shape": "C1-C2-O3-H28 57°; C1-C2-C4-C5 -71°; O8-C9-C10-C11 -47°; C9-C10-C11-Cl12 177°; C9-C10-C13-O14 112°", "relative_energy_kcal_per_mol": 1.64}
{"conformer": "5", "shape": "C1-C2-O3-H28 -53°; C1-C2-C4-C5 58°; O8-C9-C10-C11 -176°; C9-C10-C11-Cl12 -166°; C9-C10-C13-O14 48°", "relative_energy_kcal_per_mol": 2.75}

CC(=O)O/C=C/[C@@H](C=O)C(C)=O

{"conformer": "1", "shape": "C1-C2-O4-C5 180°; C2-O4-C5-C6 -178°; C5-C6-C7-C8 103°; C6-C7-C8-O9 124°; C6-C7-C10-C11 162°", "relative_energy_kcal_per_mol": 0.00}
{"conformer": "2", "shape": "C1-C2-O4-C5 180°; C2-O4-C5-C6 178°; C5-C6-C7-C8 132°; C6-C7-C8-O9 6°; C6-C7-C10-C11 -21°", "relative_energy_kcal_per_mol": 0.04}
{"conformer": "3", "shape": "C1-C2-O4-C5 -178°; C2-O4-C5-C6 -179°; C5-C6-C7-C8 129°; C6-C7-C8-O9 -6°; C6-C7-C10-C11 79°", "relative_energy_kcal_per_mol": 0.36}